Electron affinities of radicals (computed, isolated molecules, 298.15 K, from a machine-learned potential, ±0.02 eV):

| radical | anion | electron affinity (eV) |
| --- | --- | --- |
| C=CC1CCCCC1[O] | C=CC1CCCCC1[O-] | 2.112 |